**Computed reaction enthalpies from bond strengths (gas phase, 298.15 K, bond dissociation enthalpies in kJ/mol, ±2 kJ/mol)**

CC(=O)COCC1CC1 + [H][H] (hydrogen) -> COCC1CC1 (methoxymethylcyclopropane) + CC=O (acetaldehyde)
Broken: C-C in CC(=O)COCC1CC1 331, H-H in [H][H] (hydrogen) 435
Formed: C-H in COCC1CC1 (methoxymethylcyclopropane) 402, C-H in CC=O (acetaldehyde) 373
ΔH = 766 - 775 = -9 kJ/mol